Bond lengths and angles, computed (isolated molecules, atoms numbered as in the SMILES, hydrogens last):

**C[C@H]1[C@H]2C[C@H](C(=O)Nc3ccnnc3)C[C@H](F)[C@H]12**

bond: length (Å)
C1-C2: 1.503
C2-C3: 1.510
C3-C4: 1.504
C4-C5: 1.573
C5-C6: 1.516
C6=O7: 1.214
C6-N8: 1.377
N8-C9: 1.393
C9:C10: 1.382
C10:C11: 1.394
C11:N12: 1.328
N12:N13: 1.336
N13:C14: 1.322
C5-C15: 1.562
C15-C16: 1.557
C16-F17: 1.390
C16-C18: 1.496
C18-C2: 1.503
C18-C3: 1.504
C14:C9: 1.403
C1-H19: 1.090
C1-H20: 1.089
C1-H21: 1.089
C2-H22: 1.082
C3-H23: 1.084
C4-H24: 1.089
C4-H25: 1.091
C5-H26: 1.093
N8-H27: 1.005
C10-H28: 1.076
C11-H29: 1.081
C14-H30: 1.085
C15-H31: 1.091
C15-H32: 1.090
C16-H33: 1.091
C18-H34: 1.087

angle: value (degrees)
C1-C2-C3: 123.3
C1-C2-C18: 117.4
C3-C2-C18: 59.9
C2-C3-C4: 138.6
C2-C3-C18: 59.8
C4-C3-C18: 109.0
C3-C4-C5: 104.7
C4-C5-C6: 110.5
C4-C5-C15: 114.5
C6-C5-C15: 106.5
C5-C6-O7: 122.3
C5-C6-N8: 114.8
O7-C6-N8: 122.9
C6-N8-C9: 127.4

**C[C@H]1[C@H]2C[C@@H](C(=O)Nc3ccnnc3)C[C@H](F)[C@@H]12**

bond: length (Å)
C1-C2: 1.506
C2-C3: 1.511
C3-C4: 1.518
C4-C5: 1.533
C5-C6: 1.513
C6=O7: 1.215
C6-N8: 1.375
N8-C9: 1.393
C9:C10: 1.382
C10:C11: 1.394
C11:N12: 1.328
N12:N13: 1.336
N13:C14: 1.322
C5-C15: 1.527
C15-C16: 1.516
C16-F17: 1.407
C16-C18: 1.502
C18-C2: 1.505
C18-C3: 1.513
C14:C9: 1.403
C1-H19: 1.090
C1-H20: 1.090
C1-H21: 1.086
C2-H22: 1.082
C3-H23: 1.081
C4-H24: 1.091
C4-H25: 1.090
C5-H26: 1.093
N8-H27: 1.006
C10-H28: 1.076
C11-H29: 1.081
C14-H30: 1.084
C15-H31: 1.089
C15-H32: 1.091
C16-H33: 1.091
C18-H34: 1.081

angle: value (degrees)
C1-C2-C3: 123.4
C1-C2-C18: 124.7
C3-C2-C18: 60.2
C2-C3-C4: 121.1
C2-C3-C18: 59.7
C4-C3-C18: 119.0
C3-C4-C5: 112.2
C4-C5-C6: 109.5
C4-C5-C15: 110.1
C6-C5-C15: 109.1
C5-C6-O7: 122.2
C5-C6-N8: 114.7
O7-C6-N8: 123.1
C6-N8-C9: 127.5

**CCc1cc(F)n[nH]1**

bond: length (Å)
C1-C2: 1.528
C2-C3: 1.491
C3:C4: 1.381
C4:C5: 1.403
C5-F6: 1.323
C5:N7: 1.312
N7:N8: 1.353
N8:C3: 1.352
C1-H9: 1.088
C1-H10: 1.089
C1-H11: 1.089
C2-H12: 1.092
C2-H13: 1.089
C4-H14: 1.074
N8-H15: 1.002

angle: value (degrees)
C1-C2-C3: 112.6
C2-C3-C4: 131.7
C2-C3-N8: 122.4
C4-C3-N8: 105.9
C3-C4-C5: 103.4
C4-C5-F6: 126.0
C4-C5-N7: 114.2
F6-C5-N7: 119.7
C5-N7-N8: 102.5
N7-N8-C3: 113.9

**NC/C=C/C=C\C=C/c1ccc(F)cc1**

bond: length (Å)
N1-C2: 1.464
C2-C3: 1.493
C3=C4: 1.341
C4-C5: 1.449
C5=C6: 1.351
C6-C7: 1.449
C7=C8: 1.349
C8-C9: 1.469
C9:C10: 1.399
C10:C11: 1.390
C11:C12: 1.383
C12-F13: 1.343
C12:C14: 1.383
C14:C15: 1.388
C15:C9: 1.400
N1-H16: 1.011
N1-H17: 1.011
C2-H18: 1.092
C2-H19: 1.096
C3-H20: 1.085
C4-H21: 1.084
C5-H22: 1.084
C6-H23: 1.082
C7-H24: 1.082
C8-H25: 1.084
C10-H26: 1.080
C11-H27: 1.080
C14-H28: 1.080
C15-H29: 1.082

angle: value (degrees)
N1-C2-C3: 109.8
C2-C3-C4: 124.0
C3-C4-C5: 122.9
C4-C5-C6: 126.3
C5-C6-C7: 125.2
C6-C7-C8: 126.3
C7-C8-C9: 127.6
C8-C9-C10: 122.7
C8-C9-C15: 119.0
C10-C9-C15: 118.2
C9-C10-C11: 121.1
C10-C11-C12: 118.6
C11-C12-F13: 118.9
C11-C12-C14: 122.2